Computed bond lengths and angles of C[Si](C)(C)COC(=O)CCN (gas phase, atoms numbered as in the SMILES, hydrogens last)

bond,length (Å)
C1-Si2,1.865
Si2-C3,1.863
Si2-C4,1.867
Si2-C5,1.893
C5-O6,1.452
O6-C7,1.338
C7=O8,1.209
C7-C9,1.506
C9-C10,1.516
C10-N11,1.462
C1-H12,1.091
C1-H13,1.091
C1-H14,1.091
C3-H15,1.090
C3-H16,1.092
C3-H17,1.091
C4-H18,1.091
C4-H19,1.091
C4-H20,1.091
C5-H21,1.090
C5-H22,1.090
C9-H23,1.089
C9-H24,1.092
C10-H25,1.094
C10-H26,1.089
N11-H27,1.012
N11-H28,1.011

angle,value (degrees)
C1-Si2-C3,110.1
C1-Si2-C4,110.7
C1-Si2-C5,108.0
C3-Si2-C4,111.0
C3-Si2-C5,109.8
C4-Si2-C5,107.0
Si2-C5-O6,110.6
C5-O6-C7,116.0
O6-C7-O8,124.0
O6-C7-C9,111.2
O8-C7-C9,124.8
C7-C9-C10,111.8
C9-C10-N11,109.9